Calculated bonds broken and formed (isolated molecules, 298.15 K, bond dissociation enthalpies in kJ/mol, ±3 kJ/mol)

CC(=O)CC#CCc1ccc(N)cc1 + F → CC(=O)CC#CCF + Nc1ccccc1: ΔH 70.8 kJ/mol
  broken: C-C in CC(=O)CC#CCc1ccc(N)cc1 384.7, F-H in F 570.3
  formed: C-F in CC(=O)CC#CCF 408.7, C-H in Nc1ccccc1 475.5